Distorted molecules: calculated positions (Å) and forces (meV/Å, ±9); atoms in the order of the SMILES, hydrogens last

C/N=C(/CCl)CC(C)=O:

Energy above the relaxed shape: 6613 meV

19
positions, forces
C -1.350 0.037 -1.872 3119 -2618 -6949
N -1.784 0.228 -0.657 -17039 8050 -21181
C -1.379 0.005 0.273 17871 -8241 24923
C -1.497 0.167 1.743 -7006 6804 -1449
Cl -1.722 -1.115 2.776 224 -1729 1152
C 0.112 -0.541 0.237 1339 260 3658
C 1.236 0.536 0.222 1872 -744 1228
C 2.640 0.034 -0.026 -893 -5330 -531
O 1.235 1.691 0.557 -2152 1122 140
H -1.327 -1.116 -2.212 451 2120 1273
H -1.891 0.385 -2.732 -1176 802 207
H -0.346 0.520 -2.094 -577 -849 659
H -2.612 0.791 1.629 1951 -1562 1033
H -1.007 1.107 2.084 832 -1399 -13
H 0.372 -1.224 -0.487 334 -1572 -1864
H 0.208 -1.139 1.246 529 1104 -1842
H 3.451 0.695 -0.060 609 1348 553
H 2.867 -0.925 0.688 -451 2376 -1527
H 2.613 -0.439 -1.039 163 56 529

C[Si](C)(C)N(C(=O)O)c1ccc(N)cc1:

Energy above the relaxed shape: 677 meV

31
positions, forces
C -0.978 3.137 0.709 -1325 105 -901
Si 0.262 2.023 -0.053 477 -394 228
C 1.385 1.354 1.284 -505 714 -363
C 1.252 2.852 -1.370 778 -1098 364
N -0.516 0.577 -0.737 -482 -427 150
C -1.428 0.771 -1.711 -340 1490 -1715
O -1.648 1.885 -2.220 90 -1640 861
O -2.036 -0.357 -2.177 1540 -254 2066
C -0.327 -0.746 -0.228 1181 280 -648
C -1.013 -1.216 0.842 -1810 1610 1094
C -0.741 -2.445 1.352 -1733 -2215 2268
C 0.174 -3.296 0.765 789 -1788 1633
N 0.533 -4.578 1.312 -3341 2042 2577
C 0.928 -2.806 -0.244 1697 -515 -2105
C 0.674 -1.559 -0.743 655 1718 -2268
H -1.703 3.470 -0.070 486 -225 453
H -0.510 4.025 1.088 265 414 390
H -1.571 2.655 1.487 188 32 105
H 1.922 2.164 1.749 242 498 105
H 0.826 0.887 2.070 -310 -492 359
H 2.112 0.685 0.889 541 -731 -248
H 0.653 3.205 -2.157 -902 451 -1022
H 1.796 3.677 -0.966 446 643 362
H 1.989 2.157 -1.802 -206 148 190
H -2.571 -0.083 -2.881 -1238 746 -1578
H -1.795 -0.564 1.295 664 -685 -281
H -1.354 -2.849 2.227 917 712 -1216
H 0.905 -5.199 0.673 583 -1376 -1443
H -0.292 -4.968 1.861 1813 408 -1188
H 1.717 -3.430 -0.723 -671 535 498
H 1.222 -1.148 -1.646 -491 -705 1270

N#CCCNC(=O)CC(=O)O:

Energy above the relaxed shape: 3085 meV

19
positions, forces
N 1.499 -1.452 -2.736 3910 -8929 -936
C 1.088 -0.447 -2.654 -4349 8665 1162
C 0.454 0.838 -2.347 6007 1112 -810
C 1.022 1.388 -1.009 -12504 2235 -623
N 0.364 0.578 0.052 14347 -1585 -2065
C -0.774 0.597 0.430 -11072 755 850
O -1.709 1.259 -0.126 1611 -284 759
C -1.264 -0.321 1.496 2964 -825 2707
C -0.245 -1.342 2.155 -2086 -1433 760
O 0.930 -1.503 1.994 148 724 -403
O -0.930 -2.260 3.030 245 2459 -1839
H 0.774 1.544 -3.136 -190 -273 234
H -0.531 0.806 -2.370 -4518 -374 244
H 1.966 1.479 -1.047 6806 310 719
H 0.384 2.482 -0.934 2292 -2707 -66
H 1.139 -0.094 0.440 -2673 1292 -158
H -1.622 0.249 2.342 5 483 174
H -2.098 -0.869 1.224 -1478 -1071 -1046
H -0.225 -2.832 3.309 535 -557 339

CC(=O)CC(=O)CC=O:

Energy above the relaxed shape: 464 meV

17
positions, forces
C -2.403 -0.365 0.093 -666 -2555 -145
C -1.171 0.436 0.225 365 -3036 2234
O -1.004 1.490 -0.262 416 2811 -1448
C -0.117 -0.211 1.169 33 2015 -1277
C 1.268 0.318 0.911 1965 162 2228
O 2.056 0.530 1.851 -1510 -303 -1301
C 1.800 0.554 -0.463 -2142 1801 -923
C 1.415 -0.396 -1.527 -670 -1386 -1708
O 0.565 -1.281 -1.463 860 1070 293
H -2.807 -0.715 1.081 593 351 -777
H -3.174 0.179 -0.402 -487 454 -422
H -2.198 -1.330 -0.518 -141 1591 1000
H -0.086 -1.245 0.991 -133 -1496 -53
H -0.391 0.025 2.179 -88 -69 590
H 1.358 1.583 -0.801 703 -1629 445
H 2.848 0.669 -0.469 1236 143 269
H 1.962 -0.280 -2.520 -336 77 995

O/C(=C/c1ccncc1)CC1CC1:

Energy above the relaxed shape: 1890 meV

26
positions, forces
O -0.581 2.328 -1.007 1839 241 -1706
C -0.459 1.111 -0.429 -2050 676 2256
C -1.361 0.896 0.563 -79 -1362 564
C -1.471 -0.403 1.302 -1145 -1068 774
C -1.366 -1.729 0.727 -22 3732 89
C -1.520 -2.807 1.572 951 -893 -4467
N -1.784 -2.771 2.781 -1881 1251 7130
C -2.037 -1.556 3.457 1709 116 -6482
C -1.912 -0.364 2.705 1104 -399 -487
C 0.600 0.186 -0.831 -252 1710 -5137
C 1.889 0.960 -1.202 -1826 468 5385
C 2.137 1.574 -2.514 -487 3842 -1676
C 2.869 0.425 -2.056 1448 -5963 -2862
H 0.203 2.426 -1.612 -1141 101 825
H -2.097 1.665 0.873 774 -424 -464
H -1.217 -1.815 -0.347 89 -236 334
H -1.400 -3.787 1.116 15 -146 98
H -2.258 -1.516 4.441 -707 -453 2951
H -1.964 0.633 3.189 -246 -795 -318
H 0.709 -0.588 -0.171 575 -1724 1674
H 0.195 -0.260 -1.839 876 357 1504
H 2.278 1.474 -0.245 -531 -449 -1785
H 1.350 1.507 -3.303 906 -127 674
H 2.686 2.580 -2.486 -952 -1590 -224
H 3.906 0.429 -1.820 550 442 140
H 2.613 -0.643 -2.575 484 2691 1208

CC(=O)[C@@H]1C(=O)N[C@H]1CF:

Energy above the relaxed shape: 991 meV

18
positions, forces
C 0.557 -0.684 -2.553 509 330 1213
C 0.696 0.213 -1.338 2397 4061 -4141
O 1.286 1.348 -1.444 -1916 -3763 970
C 0.031 -0.266 -0.182 652 -1398 3617
C -1.464 -0.197 -0.164 -4521 -1036 -2460
O -2.355 -0.675 -0.933 3036 1667 2748
N -1.497 0.600 0.950 2518 -1944 -1663
C -0.012 0.660 1.057 -521 1568 -198
C 0.516 0.088 2.344 -496 4256 346
F 0.099 1.034 3.387 345 -1344 -1132
H 0.959 -0.262 -3.423 767 842 -959
H 1.101 -1.574 -2.320 226 -839 9
H -0.451 -0.933 -2.767 -1112 -332 242
H 0.365 -1.298 0.133 -249 858 -678
H -2.184 1.091 1.410 -1808 1076 1037
H 0.329 1.717 0.837 23 -1402 387
H 0.082 -0.817 2.555 -837 -2211 675
H 1.574 0.131 2.379 988 -389 -13

C[C@@H](OO)[Si](C)(C)C:

Energy above the relaxed shape: 576 meV

22
positions, forces
C -1.516 -1.028 1.160 1974 322 467
C -0.441 -1.056 0.064 264 -1206 1340
O -0.974 -1.301 -1.192 -427 -562 -1082
O -1.506 -2.720 -1.261 4373 -84 854
Si 0.577 0.536 -0.084 351 -77 -299
C 1.398 0.881 1.586 -1468 1559 -1557
C -0.594 1.904 -0.592 354 -1352 -1197
C 1.890 0.237 -1.405 -1191 3232 -1419
H -2.007 -1.955 1.247 -593 -1208 -69
H -2.229 -0.273 0.970 -768 938 -98
H -1.011 -0.857 2.129 -359 128 -361
H 0.281 -1.880 0.322 -383 590 -222
H -2.370 -2.511 -1.388 -4081 893 -615
H 1.971 0.072 1.880 1264 -1543 706
H 2.009 1.773 1.454 140 -72 161
H 0.638 1.096 2.320 -182 56 393
H -0.054 2.804 -0.724 543 1078 -243
H -1.119 1.654 -1.540 356 140 647
H -1.303 2.058 0.169 -1072 229 950
H 2.563 -0.519 -1.157 968 -1440 159
H 1.357 0.083 -2.403 895 -116 1288
H 2.511 1.211 -1.530 -960 -1503 198

C#C[C@@H](Cl)CBr:

Energy above the relaxed shape: 169 meV

10
positions, forces
C -1.414 1.511 1.017 2175 -1504 -663
C -0.451 0.827 0.709 -1710 546 534
C 0.619 -0.076 0.336 1023 480 -428
Cl 1.101 -1.162 1.701 -150 216 -121
C 0.326 -0.988 -0.850 -2116 2531 142
Br 0.033 0.139 -2.466 221 -405 526
H -2.214 2.111 1.296 -785 629 249
H 1.506 0.552 0.105 -368 -585 186
H -0.612 -1.494 -0.722 -183 -370 107
H 1.114 -1.606 -1.051 1893 -1540 -533